# Reaction energies (computed, isolated molecules, 298.15 K, machine-learned potential, ±0.8 kcal/mol)

| reaction | ΔH (kcal/mol) |
| --- | --- |
| CSc1ccc2cc([N+](=O)[O-])c(S)cc2n1 + O = CSc1ccc2ccc(S)cc2n1 + O[N+](=O)[O-] | 26.4 |
| CS(=O)c1ccc2ccc(S)cc2n1 + O = CSc1ccc2ccc(S)cc2n1 + OO | 47.5 |
| CSc1ccc2c(Cl)cc(S)cc2n1 + Cl = CSc1ccc2ccc(S)cc2n1 + ClCl | 28.9 |
| Sc1ccc2ccc(SCCl)nc2c1 + Cl = CSc1ccc2ccc(S)cc2n1 + ClCl | 25.8 |
| CSc1cc(Cl)c2ccc(S)cc2n1 + Cl = CSc1ccc2ccc(S)cc2n1 + ClCl | 29.2 |
| CSc1ccc2ccc(S)c([N+](=O)[O-])c2n1 + O = CSc1ccc2ccc(S)cc2n1 + O[N+](=O)[O-] | 24.9 |
| CSc1ccc2cc(Cl)c(SC)nc2c1 + Cl = CSc1ccc2ccc(SC)nc2c1 + ClCl | 28.1 |
| CSc1ccc2ccc(SCCl)nc2c1 + Cl = CSc1ccc2ccc(SC)nc2c1 + ClCl | 26.0 |
| CSc1ccc2ccc(S(C)=O)cc2n1 + O = CSc1ccc2ccc(SC)nc2c1 + OO | 49.5 |
| CSc1ccc2cc([N+](=O)[O-])c(SC)nc2c1 + O = CSc1ccc2ccc(SC)nc2c1 + O[N+](=O)[O-] | 24.5 |
| CSc1ccc2ccc(S(C)=O)nc2c1 + O = CSc1ccc2ccc(SC)nc2c1 + OO | 47.8 |
| CSc1ccc2cc([N+](=O)[O-])c(SC)cc2n1 + O = CSc1ccc2ccc(SC)nc2c1 + O[N+](=O)[O-] | 23.7 |
| CSc1ccc2ccc(SCCl)cc2n1 + Cl = CSc1ccc2ccc(SC)nc2c1 + ClCl | 25.2 |
| CSc1ccc2ccc(SC)c(Cl)c2n1 + Cl = CSc1ccc2ccc(SC)nc2c1 + ClCl | 25.2 |
| CSc1cc2nc([N+](=O)[O-])ccc2cc1Cl + Cl = CSc1ccc2ccc([N+](=O)[O-])nc2c1 + ClCl | 25.0 |
| CSc1cc(Cl)c2ccc([N+](=O)[O-])nc2c1 + Cl = CSc1ccc2ccc([N+](=O)[O-])nc2c1 + ClCl | 28.3 |
| CSc1ccc2ccc([N+](=O)[O-])nc2c1[N+](=O)[O-] + O = CSc1ccc2ccc([N+](=O)[O-])nc2c1 + O[N+](=O)[O-] | 19.1 |
| CS(=O)c1ccc2ccc([N+](=O)[O-])nc2c1 + O = CSc1ccc2ccc([N+](=O)[O-])nc2c1 + OO | 48.3 |
| O=[N+]([O-])c1ccc2ccc(SCCl)cc2n1 + Cl = CSc1ccc2ccc([N+](=O)[O-])nc2c1 + ClCl | 24.2 |
| CSc1ccc2ccc(N)nc2c1 + 2 O = CSc1ccc2ccc([N+](=O)[O-])nc2c1 + 3 [H][H] | 118.0 |
| CSc1ccc2c([N+](=O)[O-])cc([N+](=O)[O-])nc2c1 + O = CSc1ccc2ccc([N+](=O)[O-])nc2c1 + O[N+](=O)[O-] | 23.0 |
| CSc1ccc2cc(Cl)ccc2n1 + Cl = CSc1ccc2ccccc2n1 + ClCl | 29.2 |
| CSc1ccc2cc([N+](=O)[O-])ccc2n1 + O = CSc1ccc2ccccc2n1 + O[N+](=O)[O-] | 30.6 |
| CS(=O)c1ccc2ccccc2n1 + O = CSc1ccc2ccccc2n1 + OO | 47.7 |
| CSc1ccc2c(Cl)cccc2n1 + Cl = CSc1ccc2ccccc2n1 + ClCl | 29.3 |
| ClCSc1ccc2ccccc2n1 + Cl = CSc1ccc2ccccc2n1 + ClCl | 25.9 |
| CSc1ccc2ccc([N+](=O)[O-])cc2n1 + O = CSc1ccc2ccccc2n1 + O[N+](=O)[O-] | 30.0 |